# Reaction enthalpies from bond strengths (calculated, isolated molecules, 298.15 K, bond dissociation enthalpies in kJ/mol, ±3 kJ/mol)

CS(=O)(=O)c1cc(CO)nc(-c2ccccc2)n1 + hydrogen chloride (Cl) → OCCl + CS(=O)(=O)c1ccnc(-c2ccccc2)n1
Broken: C-C in CS(=O)(=O)c1cc(CO)nc(-c2ccccc2)n1 406.8, Cl-H in hydrogen chloride (Cl) 431.1
Formed: C-Cl in OCCl 348.1, C-H in CS(=O)(=O)c1ccnc(-c2ccccc2)n1 446.2
ΔH = 837.9 - 794.3 = 43.6 kJ/mol